Reaction energies (calculated, isolated molecules, 298.15 K, machine-learned potential, ±0.8 kcal/mol):

reaction	type	heat of reaction (kcal/mol)
NCc1cccc(Cc2ccccc2)c1Cl + methane, C -> Cc1cccc(CN)c1Cl + toluene, Cc1ccccc1	exchange of groups with methane	2.4
NCc1cccc(Cc2ccccc2)c1Cl + chlorine, ClCl -> NCc1cccc(Cc2ccccc2Cl)c1Cl + hydrogen chloride, Cl	chlorination of the aromatic ring	-29.9
NCc1cccc(Cc2ccccc2)c1Cl + chlorine, ClCl -> NCc1cc(Cl)cc(Cc2ccccc2)c1Cl + hydrogen chloride, Cl	chlorination of the aromatic ring	-29.2
NCc1cccc(Cc2ccccc2)c1Cl + chlorine, ClCl -> NC(Cl)c1cccc(Cc2ccccc2)c1Cl + hydrogen chloride, Cl	chlorination of a saturated carbon	-32.1
NCc1cccc(Cc2ccccc2)c1Cl + methane, C -> methylamine, CN + Cc1cccc(Cc2ccccc2)c1Cl	exchange of groups with methane	4.0
NCc1cccc(Cc2ccccc2)c1Cl + nitric acid, O[N+](=O)[O-] -> NCc1c([N+](=O)[O-])ccc(Cc2ccccc2)c1Cl + water, O	nitration of the aromatic ring with nitric acid	-27.4
NCc1cccc(Cc2ccccc2)c1Cl + chlorine, ClCl -> NCc1cccc(C(Cl)c2ccccc2)c1Cl + hydrogen chloride, Cl	chlorination of a saturated carbon	-27.4
NCc1cccc(Cc2ccccc2)c1Cl + nitric acid, O[N+](=O)[O-] -> NCc1cccc(Cc2ccc([N+](=O)[O-])cc2)c1Cl + water, O	nitration of the aromatic ring with nitric acid	-31.0
Fc1coc(Cc2ccccc2)n1 + methane, C -> toluene, Cc1ccccc1 + Cc1nc(F)co1	exchange of groups with methane	1.5
Fc1coc(Cc2ccccc2)n1 + chlorine, ClCl -> Fc1coc(Cc2ccc(Cl)cc2)n1 + hydrogen chloride, Cl	chlorination of the aromatic ring	-29.2
Fc1coc(Cc2ccccc2)n1 + chlorine, ClCl -> Fc1coc(C(Cl)c2ccccc2)n1 + hydrogen chloride, Cl	chlorination of a saturated carbon	-25.2
Fc1coc(Cc2ccccc2)n1 + nitric acid, O[N+](=O)[O-] -> O=[N+]([O-])c1cccc(Cc2nc(F)co2)c1 + water, O	nitration of the aromatic ring with nitric acid	-30.1
Fc1coc(Cc2ccccc2)n1 + nitric acid, O[N+](=O)[O-] -> O=[N+]([O-])c1oc(Cc2ccccc2)nc1F + water, O	nitration of the aromatic ring with nitric acid	-21.1
Fc1coc(Cc2ccccc2)n1 + chlorine, ClCl -> Fc1coc(Cc2ccccc2Cl)n1 + hydrogen chloride, Cl	chlorination of the aromatic ring	-29.0
NC(=O)c1cc2ccc(N)cc2o1 + water, O -> ammonia, N + Nc1ccc2cc(C(=O)O)oc2c1	hydrolysis of the C(=O)-N bond	3.6
NC(=O)c1cc2ccc(N)cc2o1 + methane, C -> Cc1cc2ccc(N)cc2o1 + formamide, NC=O	exchange of groups with methane	7.7
NC(=O)c1cc2ccc(N)cc2o1 + chlorine, ClCl -> NC(=O)c1oc2cc(N)ccc2c1Cl + hydrogen chloride, Cl	chlorination of the aromatic ring	-24.9
NC(=O)c1cc2ccc(N)cc2o1 + chlorine, ClCl -> NC(=O)c1cc2cc(Cl)c(N)cc2o1 + hydrogen chloride, Cl	chlorination of the aromatic ring	-29.6
NC(=O)c1cc2ccc(N)cc2o1 + nitric acid, O[N+](=O)[O-] -> NC(=O)c1cc2c([N+](=O)[O-])cc(N)cc2o1 + water, O	nitration of the aromatic ring with nitric acid	-29.3
NC(=O)c1cc2ccc(N)cc2o1 + nitric acid, O[N+](=O)[O-] -> NC(=O)c1cc2ccc(N)c([N+](=O)[O-])c2o1 + water, O	nitration of the aromatic ring with nitric acid	-28.5
CC(C)(C)N1CCN(C(N)=O)CC1 + chlorine, ClCl -> CC(C)(CCl)N1CCN(C(N)=O)CC1 + hydrogen chloride, Cl	chlorination of a saturated carbon	-27.8
CC(C)(C)N1CCN(C(N)=O)CC1 + water, O -> CC(C)(C)N1CCN(C(=O)O)CC1 + ammonia, N	hydrolysis of the C(=O)-N bond	-2.2
CC(C)(C)N1CCN(C(N)=O)CC1 + methane, C -> ethane, CC + CC(C)N1CCN(C(N)=O)CC1	exchange of groups with methane	3.6
CC(C)(C)N1CCN(C(N)=O)CC1 + chlorine, ClCl -> CC(C)(C)N1CCN(C(N)=O)C(Cl)C1 + hydrogen chloride, Cl	chlorination of a saturated carbon	-34.4